# Enthalpies of homolysis, calculated (gas phase, 298.15 K, ±1.8 kJ/mol)

## CC(C)(Cl)CCl

{"bond": "C-Cl", "radicals_formed": "C[C](C)CCl + [Cl]", "enthalpy_of_homolysis_kj_per_mol": 344.7}
{"bond": "C-Cl", "radicals_formed": "[CH2]C(C)(C)Cl + [Cl]", "enthalpy_of_homolysis_kj_per_mol": 352.3}
{"bond": "C-C", "radicals_formed": "C[C](C)Cl + [CH2]Cl", "enthalpy_of_homolysis_kj_per_mol": 359.6}
{"bond": "C-C", "radicals_formed": "[CH3] + C[C](Cl)CCl", "enthalpy_of_homolysis_kj_per_mol": 364.4}
{"bond": "C-H", "radicals_formed": "CC(C)(Cl)[CH]Cl + [H]", "enthalpy_of_homolysis_kj_per_mol": 409.9}
{"bond": "C-H", "radicals_formed": "[CH2]C(C)(Cl)CCl + [H]", "enthalpy_of_homolysis_kj_per_mol": 426.9}

## c1ccoc1

{"bond": "C-H", "radicals_formed": "[c]1ccco1 + [H]", "enthalpy_of_homolysis_kj_per_mol": 501.7}
{"bond": "C-H", "radicals_formed": "[c]1ccoc1 + [H]", "enthalpy_of_homolysis_kj_per_mol": 502.0}

## CCCSCN

{"bond": "C-S", "radicals_formed": "CCC[S] + [CH2]N", "enthalpy_of_homolysis_kj_per_mol": 282.5}
{"bond": "C-S", "radicals_formed": "[CH2]CC + NC[S]", "enthalpy_of_homolysis_kj_per_mol": 307.6}
{"bond": "C-N", "radicals_formed": "[CH2]SCCC + [NH2]", "enthalpy_of_homolysis_kj_per_mol": 331.4}
{"bond": "C-C", "radicals_formed": "[CH2]C + [CH2]SCN", "enthalpy_of_homolysis_kj_per_mol": 338.6}
{"bond": "C-C", "radicals_formed": "[CH3] + [CH2]CSCN", "enthalpy_of_homolysis_kj_per_mol": 370.2}
{"bond": "C-H", "radicals_formed": "CCCS[CH]N + [H]", "enthalpy_of_homolysis_kj_per_mol": 374.0}
{"bond": "C-H", "radicals_formed": "CC[CH]SCN + [H]", "enthalpy_of_homolysis_kj_per_mol": 387.1}
{"bond": "C-H", "radicals_formed": "C[CH]CSCN + [H]", "enthalpy_of_homolysis_kj_per_mol": 406.5}
{"bond": "N-H", "radicals_formed": "CCCSC[NH] + [H]", "enthalpy_of_homolysis_kj_per_mol": 420.2}
{"bond": "C-H", "radicals_formed": "[CH2]CCSCN + [H]", "enthalpy_of_homolysis_kj_per_mol": 424.9}

## N#CN1CCNCC1

{"bond": "C-H", "radicals_formed": "N#CN1C[CH]NCC1 + [H]", "enthalpy_of_homolysis_kj_per_mol": 389.0}
{"bond": "C-H", "radicals_formed": "N#CN1[CH]CNCC1 + [H]", "enthalpy_of_homolysis_kj_per_mol": 399.9}
{"bond": "N-H", "radicals_formed": "N#CN1CC[N]CC1 + [H]", "enthalpy_of_homolysis_kj_per_mol": 399.9}
{"bond": "C-N", "radicals_formed": "[C]#N + C1CNCC[N]1", "enthalpy_of_homolysis_kj_per_mol": 460.2}

## C=C(O)CC(C)(C)C

{"bond": "C-C", "radicals_formed": "[CH2]C(=C)O + C[C](C)C", "enthalpy_of_homolysis_kj_per_mol": 309.7}
{"bond": "O-H", "radicals_formed": "C=C([O])CC(C)(C)C + [H]", "enthalpy_of_homolysis_kj_per_mol": 353.5}
{"bond": "C-C", "radicals_formed": "C=C(O)C[C](C)C + [CH3]", "enthalpy_of_homolysis_kj_per_mol": 362.1}
{"bond": "C-H", "radicals_formed": "C=C(O)[CH]C(C)(C)C + [H]", "enthalpy_of_homolysis_kj_per_mol": 380.4}
{"bond": "C-C", "radicals_formed": "C=[C]O + [CH2]C(C)(C)C", "enthalpy_of_homolysis_kj_per_mol": 424.8}
{"bond": "C-H", "radicals_formed": "[CH2]C(C)(C)CC(=C)O + [H]", "enthalpy_of_homolysis_kj_per_mol": 428.7}
{"bond": "C-O", "radicals_formed": "C=[C]CC(C)(C)C + [OH]", "enthalpy_of_homolysis_kj_per_mol": 452.5}
{"bond": "C-H", "radicals_formed": "[CH]=C(O)CC(C)(C)C + [H]", "enthalpy_of_homolysis_kj_per_mol": 473.9}

## c1snc2c1SCC2

{"bond": "C-H", "radicals_formed": "[CH]1CSc2csnc21 + [H]", "enthalpy_of_homolysis_kj_per_mol": 362.2}
{"bond": "C-H", "radicals_formed": "[CH]1Cc2nscc2S1 + [H]", "enthalpy_of_homolysis_kj_per_mol": 383.4}
{"bond": "C-H", "radicals_formed": "[c]1snc2c1SCC2 + [H]", "enthalpy_of_homolysis_kj_per_mol": 492.6}

## NCNC(=O)NB(O)O

{"bond": "C-N", "radicals_formed": "[NH2] + [CH2]NC(=O)NB(O)O", "enthalpy_of_homolysis_kj_per_mol": 350.9}
{"bond": "C-N", "radicals_formed": "[CH2]N + [NH]C(=O)NB(O)O", "enthalpy_of_homolysis_kj_per_mol": 378.0}
{"bond": "C-H", "radicals_formed": "N[CH]NC(=O)NB(O)O + [H]", "enthalpy_of_homolysis_kj_per_mol": 390.8}
{"bond": "C-N", "radicals_formed": "[NH]CN + O=[C]NB(O)O", "enthalpy_of_homolysis_kj_per_mol": 412.5}
{"bond": "N-H", "radicals_formed": "[NH]CNC(=O)NB(O)O + [H]", "enthalpy_of_homolysis_kj_per_mol": 431.4}
{"bond": "N-H", "radicals_formed": "NC[N]C(=O)NB(O)O + [H]", "enthalpy_of_homolysis_kj_per_mol": 440.6}
{"bond": "C-N", "radicals_formed": "NCN[C]=O + [NH]B(O)O", "enthalpy_of_homolysis_kj_per_mol": 468.5}
{"bond": "N-H", "radicals_formed": "NCNC(=O)[N]B(O)O + [H]", "enthalpy_of_homolysis_kj_per_mol": 485.5}
{"bond": "O-H", "radicals_formed": "NCNC(=O)NB([O])O + [H]", "enthalpy_of_homolysis_kj_per_mol": 506.0}
{"bond": "B-N", "radicals_formed": "[NH]C(=O)NCN + O[B]O", "enthalpy_of_homolysis_kj_per_mol": 567.8}
{"bond": "B-O", "radicals_formed": "NCNC(=O)N[B]O + [OH]", "enthalpy_of_homolysis_kj_per_mol": 630.8}

## CC(=O)C(O)Br

{"bond": "C-Br", "radicals_formed": "CC(=O)[CH]O + [Br]", "enthalpy_of_homolysis_kj_per_mol": 223.3}
{"bond": "C-C", "radicals_formed": "C[C]=O + O[CH]Br", "enthalpy_of_homolysis_kj_per_mol": 343.6}
{"bond": "C-H", "radicals_formed": "CC(=O)[C](O)Br + [H]", "enthalpy_of_homolysis_kj_per_mol": 354.9}
{"bond": "C-C", "radicals_formed": "[CH3] + O=[C]C(O)Br", "enthalpy_of_homolysis_kj_per_mol": 376.2}
{"bond": "C-O", "radicals_formed": "CC(=O)[CH]Br + [OH]", "enthalpy_of_homolysis_kj_per_mol": 380.8}
{"bond": "C-H", "radicals_formed": "[CH2]C(=O)C(O)Br + [H]", "enthalpy_of_homolysis_kj_per_mol": 402.4}
{"bond": "O-H", "radicals_formed": "CC(=O)C([O])Br + [H]", "enthalpy_of_homolysis_kj_per_mol": 433.7}